**Electron affinities of radicals, calculated (isolated molecules, 298.15 K, machine-learned potential, ±2 kJ/mol)**

radical: anion, electron affinity (kJ/mol)
- C=Cc1cc2cccc([O])c2[nH]1: C=Cc1cc2cccc([O-])c2[nH]1, 212.3
- [CH2]C(=O)Nc1cccc2cc(C=C)[nH]c12: C=Cc1cc2cccc(NC([CH2-])=O)c2[nH]1, 226.4
- C=Cc1cc2cccc([S])c2[nH]1: C=Cc1cc2cccc([S-])c2[nH]1, 239.0
- [CH2]S(=O)(=O)c1cccc2cc(C=C)[nH]c12: C=Cc1cc2cccc(S([CH2-])(=O)=O)c2[nH]1, 244.0
- C=CC1=Cc2cccc(O)c2[N]1: C=Cc1cc2cccc(O)c2[n-]1, 256.0
- C=CC1=Cc2cccc(S)c2[N]1: C=Cc1cc2cccc(S)c2[n-]1, 260.7
- C=Cc1cccc2c1[N]C(c1ccccc1)=C2: C=Cc1cccc2cc(-c3ccccc3)[n-]c12, 263.0
- C=Cc1cc2cccc([N]C(C)=O)c2[nH]1: C=Cc1cc2cccc([N-]C(C)=O)c2[nH]1, 269.1
- C=CC1=Cc2cccc(NC(C)=O)c2[N]1: C=Cc1cc2cccc(NC(C)=O)c2[n-]1, 269.7
- C=CC1=Cc2cccc(S(C)(=O)=O)c2[N]1: C=Cc1cc2cccc(S(C)(=O)=O)c2[n-]1, 308.5
- C=Cc1cccc2c1[N]C(C(=O)O)=C2: C=Cc1cccc2cc(C(=O)O)[n-]c12, 323.0
- C=Cc1cccc2cc(C([O])=O)[nH]c12: C=Cc1cccc2cc(C(=O)[O-])[nH]c12, 385.2